# Bond lengths and angles (calculated, gas phase, atoms numbered as in the SMILES, hydrogens last)

## Cc1ccnc(Cc2ccccc2)c1

bond,length (Å)
C1-C2,1.500
C2:C3,1.394
C3:C4,1.386
C4:N5,1.338
N5:C6,1.336
C6-C7,1.507
C7-C8,1.510
C8:C9,1.392
C9:C10,1.392
C10:C11,1.389
C11:C12,1.393
C12:C13,1.389
C6:C14,1.395
C14:C2,1.388
C13:C8,1.396

angle,value (degrees)
C1-C2-C3,121.6
C1-C2-C14,121.4
C3-C2-C14,117.0
C2-C3-C4,119.1
C3-C4-N5,124.0
C4-N5-C6,117.1
N5-C6-C7,116.9
N5-C6-C14,122.7
C7-C6-C14,120.4
C6-C7-C8,111.2
C7-C8-C9,121.0
C7-C8-C13,120.1
C9-C8-C13,118.9
C8-C9-C10,120.7

## CN(C)c1sncc1[C@@](O)(Cl)NN

bond,length (Å)
C1-N2,1.468
N2-C3,1.460
N2-C4,1.411
C4:S5,1.726
S5:N6,1.646
N6:C7,1.317
C7:C8,1.417
C8-C9,1.487
C9-O10,1.353
C9-Cl11,1.945
C9-N12,1.412
N12-N13,1.419
C8:C4,1.374

angle,value (degrees)
C1-N2-C3,110.9
C1-N2-C4,111.6
C3-N2-C4,112.6
N2-C4-S5,124.8
N2-C4-C8,127.2
S5-C4-C8,107.9
C4-S5-N6,95.4
S5-N6-C7,109.3
N6-C7-C8,116.7
C7-C8-C9,123.4
C7-C8-C4,110.6
C9-C8-C4,125.9
C8-C9-O10,111.5
C8-C9-Cl11,105.7